Computed proton affinities (isolated molecules, 298.15 K, ±0.02 eV)

C=CCOC(=O)CC=O

| ion formed | atom | proton affinity (eV) |
| --- | --- | --- |
| C=CCOC(=[OH+])CC=O | O | 8.929 |

C=CCCC(=O)C(O)CC#N

| ion formed | atom | proton affinity (eV) |
| --- | --- | --- |
| C=CCCC(=[OH+])C(O)CC#N | O | 8.433 |
| C=CCCC(=O)C(O)CC#[NH+] | N | 8.248 |

C=CC(N=C=O)C(C)C

| ion formed | atom | proton affinity (eV) |
| --- | --- | --- |
| C=CC([NH+]=C=O)C(C)C | N | 8.372 |
| C=CC(N=C=[OH+])C(C)C | O | 7.777 |

COC(N)C(=O)OCCl

| ion formed | atom | proton affinity (eV) |
| --- | --- | --- |
| COC([NH3+])C(=O)OCCl | N | 9.175 |
| COC(N)C(=[OH+])OCCl | O | 8.708 |
| C[OH+]C(N)C(=O)OCCl | O | 8.657 |

Oc1c[nH]c(-c2ccccc2)n1

| ion formed | atom | proton affinity (eV) |
| --- | --- | --- |
| Oc1c[nH]c(-c2ccccc2)[nH+]1 | N | 9.889 |
| [OH2+]c1c[nH]c(-c2ccccc2)n1 | O | 7.853 |

CP(C)c1cc(SC(Cl)CCO)cc(C(F)F)c1

| ion formed | atom | proton affinity (eV) |
| --- | --- | --- |
| C[PH+](C)c1cc(SC(Cl)CCO)cc(C(F)F)c1 | P | 9.870 |
| CP(C)c1cc([SH+]C(Cl)CCO)cc(C(F)F)c1 | S | 8.775 |
| CP(C)c1cc(SC(Cl)CC[OH2+])cc(C(F)F)c1 | O | 8.610 |

C=C(C)C1CCC1C1CO1

| ion formed | atom | proton affinity (eV) |
| --- | --- | --- |
| C=C(C)C1CCC1C1C[OH+]1 | O | 8.681 |

C#CCNC(=O)NCCC

| ion formed | atom | proton affinity (eV) |
| --- | --- | --- |
| C#CCNC(=[OH+])NCCC | O | 9.522 |